## Bonds broken and formed (computed, gas phase, 298.15 K, bond dissociation enthalpies in kJ/mol, from a machine-learned potential, ±3 kJ/mol)

COC(=O)C1CCC(=O)C(c2ccccc2)C1 + [H][H] → O=CC1CCC(=O)C(c2ccccc2)C1 + CO; broken C-O in COC(=O)C1CCC(=O)C(c2ccccc2)C1 420, H-H in [H][H] 435; formed C-H in O=CC1CCC(=O)C(c2ccccc2)C1 374, O-H in CO 438; ΔH 855 - 812 = 43 kJ/mol

CC(C)CC(C)Cl + CCl → CC(C)CC(C)C + ClCl; broken C-Cl in CC(C)CC(C)Cl 358, C-Cl in CCl 350; formed C-C in CC(C)CC(C)C 367, Cl-Cl in ClCl 242; ΔH 708 - 609 = 99 kJ/mol

CC(=O)C1CCCc2ocnc21 + N → CC(N)=O + c1nc2c(o1)CCCC2; broken C-C in CC(=O)C1CCCc2ocnc21 304, N-H in N 449; formed C-N in CC(N)=O 410, C-H in c1nc2c(o1)CCCC2 372; ΔH 753 - 782 = -29 kJ/mol

O=C1CC(CCl)C(=O)N1 + CCl → CC1C(=O)NC(=O)C1CCl + Cl; broken C-H in O=C1CC(CCl)C(=O)N1 403, C-Cl in CCl 350; formed C-C in CC1C(=O)NC(=O)C1CCl 360, H-Cl in Cl 431; ΔH 753 - 791 = -38 kJ/mol

C=Cc1c[nH]c2cc(Cc3ccccc3)ccc12 + OO → C=Cc1c[nH]c2cc(O)ccc12 + OCc1ccccc1; broken C-C in C=Cc1c[nH]c2cc(Cc3ccccc3)ccc12 381, O-O in OO 210; formed C-O in C=Cc1c[nH]c2cc(O)ccc12 465, C-O in OCc1ccccc1 340; ΔH 591 - 805 = -214 kJ/mol

COc1ccc(C(CC(C)=O)=NO)cc1 + OO → COc1ccc(C(CC(=O)O)=NO)cc1 + CO; broken C-C in COc1ccc(C(CC(C)=O)=NO)cc1 360, O-O in OO 210; formed C-O in COc1ccc(C(CC(=O)O)=NO)cc1 457, C-O in CO 384; ΔH 570 - 841 = -271 kJ/mol